**Calculated geometry (gas phase, Å, at the energy minimum)**

**C=C[C@H](N/C=C\B(O)O)[N+](=O)[O-], C5H9BN2O4**

21
C=C[C@H](N/C=C\B(O)O)[N+](=O)[O-] C5H9BN2O4
C 2.530 -2.265 -0.221
C 2.169 -1.188 0.468
C 1.528 0.045 -0.098
N 0.252 0.265 0.456
C -0.361 1.490 0.288
C -1.685 1.729 0.372
B -2.762 0.647 0.589
O -4.106 0.901 0.610
O -2.378 -0.658 0.773
N 1.477 -0.096 -1.632
O 2.446 0.316 -2.249
O 0.496 -0.630 -2.115
H 2.977 -3.108 0.282
H 2.396 -2.340 -1.291
H 2.309 -1.141 1.540
H 2.162 0.919 0.044
H -0.368 -0.533 0.494
H 0.340 2.297 0.104
H -1.970 2.767 0.258
H -4.318 1.822 0.459
H -3.135 -1.241 0.868

Rotational constants (GHz): 1.789, 0.471, 0.441

**CO[C@H]1N[C@H]2[C@@](Br)(/C=C/[C@H]3NCCc4nnccc43)[C@@]2(C(C)=O)S1, C16H19BrN4O2S**

43
CO[C@H]1N[C@H]2[C@@](Br)(/C=C/[C@H]3NCCc4nnccc43)[C@@]2(C(C)=O)S1 C16H19BrN4O2S
C 3.990 -0.193 -2.936
O 2.592 -0.352 -3.111
C 1.909 0.835 -3.027
N 0.550 0.617 -3.418
C -0.285 1.650 -2.871
C -0.979 1.397 -1.557
Br -2.639 2.371 -1.333
C -1.078 0.054 -0.950
C -0.582 -0.258 0.246
C -0.754 -1.599 0.886
N 0.552 -2.125 1.259
C 0.436 -3.382 1.990
C -0.104 -3.077 3.375
C -1.325 -2.208 3.289
N -2.085 -2.157 4.386
N -3.183 -1.407 4.410
C -3.515 -0.716 3.323
C -2.773 -0.727 2.147
C -1.628 -1.497 2.121
C 0.279 2.247 -1.599
C 0.197 3.743 -1.377
C 0.332 4.195 0.048
O 0.036 4.499 -2.305
S 1.867 1.511 -1.245
H 4.438 -1.168 -3.093
H 4.392 0.517 -3.661
H 4.217 0.154 -1.925
H 2.371 1.622 -3.628
H 0.279 -0.304 -3.092
H -0.746 2.341 -3.563
H -1.644 -0.681 -1.514
H -0.019 0.471 0.818
H -1.277 -2.260 0.176
H 1.108 -2.242 0.422
H 1.421 -3.838 2.058
H -0.229 -4.094 1.479
H -0.357 -3.987 3.918
H 0.658 -2.550 3.951
H -4.419 -0.129 3.412
H -3.082 -0.140 1.291
H 1.260 3.812 0.473
H 0.314 5.279 0.099
H -0.494 3.780 0.628

Rotational constants (GHz): 0.249, 0.127, 0.096

**CO[C@H]1N[C@H]2[C@@](Br)(/C=C\[C@H]3NCCc4nnccc43)[C@@]2(C(C)=O)S1, C16H19BrN4O2S**

43
CO[C@H]1N[C@H]2[C@@](Br)(/C=C\[C@H]3NCCc4nnccc43)[C@@]2(C(C)=O)S1 C16H19BrN4O2S
C 1.953 1.759 3.206
O 1.589 1.196 1.959
C 1.797 2.081 0.897
N 1.693 1.360 -0.343
C 0.591 1.725 -1.173
C -0.853 1.568 -0.699
Br -2.142 1.360 -2.134
C -1.215 0.842 0.536
C -1.016 -0.467 0.701
C -0.457 -1.387 -0.360
N 0.987 -1.591 -0.182
C 1.266 -2.502 0.932
C 0.715 -3.901 0.685
C -0.698 -3.859 0.169
N -1.375 -5.009 0.221
N -2.621 -5.075 -0.234
C -3.186 -3.979 -0.739
C -2.543 -2.749 -0.813
C -1.245 -2.680 -0.349
C -0.164 2.911 -0.668
C -0.628 4.077 -1.516
C 0.197 4.414 -2.724
O -1.602 4.706 -1.178
S 0.567 3.465 0.865
H 1.798 0.990 3.956
H 3.003 2.062 3.206
H 1.328 2.624 3.441
H 2.781 2.546 1.022
H 1.697 0.356 -0.148
H 0.753 1.629 -2.240
H -1.634 1.432 1.341
H -1.295 -0.919 1.646
H -0.594 -0.912 -1.332
H 1.352 -2.004 -1.035
H 2.342 -2.537 1.092
H 0.825 -2.064 1.828
H 0.741 -4.510 1.588
H 1.335 -4.414 -0.055
H -4.199 -4.109 -1.091
H -3.043 -1.879 -1.219
H 1.251 4.467 -2.449
H -0.138 5.357 -3.144
H 0.089 3.623 -3.467

Rotational constants (GHz): 0.301, 0.138, 0.104

**CO[C@H]1N[C@@H]2[C@](Br)(/C=C/[C@@H]3NCCc4nnccc43)[C@]2(C(C)=O)S1, C16H19BrN4O2S**

43
CO[C@H]1N[C@@H]2[C@](Br)(/C=C/[C@@H]3NCCc4nnccc43)[C@]2(C(C)=O)S1 C16H19BrN4O2S
C -1.555 4.437 0.897
O -1.780 3.476 -0.119
C -1.109 2.274 0.110
N -1.546 1.284 -0.834
C -0.808 1.369 -2.068
C 0.434 0.532 -2.243
Br 0.906 0.111 -4.069
C 0.883 -0.515 -1.305
C 0.061 -1.395 -0.735
C 0.521 -2.439 0.233
N 0.018 -3.743 -0.175
C 0.331 -4.775 0.808
C -0.546 -4.552 2.026
C -0.468 -3.122 2.478
N -0.894 -2.875 3.720
N -0.864 -1.640 4.208
C -0.391 -0.657 3.445
C 0.070 -0.843 2.147
C 0.027 -2.123 1.632
C 0.529 2.014 -1.877
C 1.041 3.038 -2.865
C 2.501 3.370 -2.760
O 0.308 3.519 -3.694
S 0.713 2.385 -0.137
H -1.862 4.050 1.872
H -0.501 4.718 0.936
H -2.154 5.306 0.647
H -1.269 1.945 1.142
H -2.539 1.388 -0.993
H -1.347 1.639 -2.967
H 1.949 -0.549 -1.102
H -1.005 -1.359 -0.927
H 1.623 -2.417 0.273
H 0.411 -3.976 -1.078
H 1.390 -4.754 1.103
H 0.127 -5.749 0.368
H -1.582 -4.783 1.772
H -0.258 -5.198 2.854
H -0.389 0.320 3.910
H 0.442 -0.013 1.560
H 2.748 3.688 -1.747
H 3.077 2.468 -2.974
H 2.757 4.148 -3.472

Rotational constants (GHz): 0.273, 0.127, 0.094

**COc1cc(C)c2c(CO)c(C(=O)OCS(C)(=O)=O)ccc2c1, C16H18O6S**

41
COc1cc(C)c2c(CO)c(C(=O)OCS(C)(=O)=O)ccc2c1 C16H18O6S
C -0.630 4.286 -4.630
O 0.270 4.322 -3.538
C 0.166 3.318 -2.636
C 1.062 3.400 -1.548
C 1.120 2.458 -0.555
C 2.071 2.753 0.580
C 0.234 1.318 -0.619
C 0.229 0.229 0.311
C 1.348 -0.003 1.308
O 1.099 0.565 2.583
C -0.779 -0.727 0.233
C -0.887 -1.785 1.257
O -0.582 -1.689 2.427
O -1.427 -2.922 0.766
C -1.521 -3.987 1.682
S 0.096 -4.764 1.999
C 0.496 -4.355 3.668
O -0.144 -6.176 1.947
O 1.051 -4.144 1.132
C -1.741 -0.710 -0.801
C -1.693 0.271 -1.745
C -0.722 1.299 -1.680
C -0.737 2.292 -2.690
H -0.504 3.369 -5.209
H -1.663 4.362 -4.288
H -0.386 5.143 -5.248
H 1.704 4.269 -1.503
H 1.655 2.489 1.548
H 3.018 2.226 0.464
H 2.295 3.817 0.579
H 2.269 0.430 0.941
H 1.519 -1.076 1.395
H 0.394 0.029 2.962
H -1.951 -3.677 2.633
H -2.114 -4.760 1.205
H 1.447 -4.847 3.857
H -0.270 -4.759 4.323
H 0.582 -3.278 3.760
H -2.494 -1.482 -0.841
H -2.408 0.286 -2.556
H -1.472 2.211 -3.476

Rotational constants (GHz): 0.616, 0.108, 0.097